Reaction energies (calculated, gas phase, 298.15 K, from a machine-learned potential, ±0.9 kcal/mol)

reaction: ΔH (kcal/mol)
- CC(=O)NC1CCC(S(C)(=O)=O)C(N)C1 + chlorine, ClCl = CC(=O)NC1(Cl)CCC(S(C)(=O)=O)C(N)C1 + hydrogen chloride, Cl: -27.7
- CC(=O)NC1CCC(S(C)(=O)=O)C(N)C1 + chlorine, ClCl = CS(=O)(=O)C1CCC(NC(=O)CCl)CC1N + hydrogen chloride, Cl: -25.3
- CC(=O)NC1CCC(S(C)(=O)=O)C(N)C1 + methane, C = ethane, CC + CS(=O)(=O)C1CCC(NC=O)CC1N: 8.2
- CC(=O)NC1CCC(S(C)(=O)=O)C(N)C1 + water, O = acetic acid, CC(=O)O + CS(=O)(=O)C1CCC(N)CC1N: 7.3